Calculated forces (±0.009 eV/Å), one bond to hydrogen stretched or pressed. Atoms in the order of the SMILES, hydrogens last

molecule	bond	relaxed length (Å)	length (Å)	force on H, away from its neighbour (eV/Å)	energy above the relaxed shape (eV)
C=C[C@@H](O/C=C\CC(=O)O)C(=O)O	C7–H20	1.086	1.413	-4.616	1.020
COC(=O)[C@@H]1CC[C@H]1C(C)(C)C	C10–H24	1.092	0.960	6.346	0.366